# Bond strengths (computed, gas phase, 298.15 K, some bonds left out, machine-learned potential, ±0.02 eV)

## BrC1CCCC(Br)N1

bond: radicals formed, bond dissociation enthalpy (eV)
- C-Br: bromine atom ([Br]) + BrC1CCC[CH]N1, 2.843
- C-H: Br[C]1CCCC(Br)N1 + hydrogen atom ([H]), 4.053
- C-H: BrC1C[CH]CC(Br)N1 + hydrogen atom ([H]), 4.353
- N-H: BrC1CCCC(Br)[N]1 + hydrogen atom ([H]), 4.399

## BrC1CCCC(C2CC2)N1

- C-Br: bromine atom ([Br]) + [CH]1CCCC(C2CC2)N1, 2.930
- C-H: BrC1CCC[C](C2CC2)N1 + hydrogen atom ([H]), 3.915
- C-C: BrC1CCC[CH]N1 + [CH]1CC1, 3.978
- C-H: Br[C]1CCCC(C2CC2)N1 + hydrogen atom ([H]), 4.054
- C-H: BrC1C[CH]CC(C2CC2)N1 + hydrogen atom ([H]), 4.186
- N-H: BrC1CCCC(C2CC2)[N]1 + hydrogen atom ([H]), 4.244
- C-H: BrC1CCCC([C]2CC2)N1 + hydrogen atom ([H]), 4.529
- C-H: BrC1CCCC(C2[CH]C2)N1 + hydrogen atom ([H]), 4.591

## BrC1CCCC(Cc2ccccc2)N1

- C-Br: bromine atom ([Br]) + [CH]1CCCC(Cc2ccccc2)N1, 2.970
- C-C: BrC1CCC[CH]N1 + benzyl radical ([CH2]c1ccccc1), 3.128
- C-H: BrC1CCCC([CH]c2ccccc2)N1 + hydrogen atom ([H]), 3.810
- C-H: BrC1CCC[C](Cc2ccccc2)N1 + hydrogen atom ([H]), 3.989
- C-H: Br[C]1CCCC(Cc2ccccc2)N1 + hydrogen atom ([H]), 4.095
- N-H: BrC1CCCC(Cc2ccccc2)[N]1 + hydrogen atom ([H]), 4.285
- C-H: BrC1CC[CH]C(Cc2ccccc2)N1 + hydrogen atom ([H]), 4.315
- C-H: BrC1C[CH]CC(Cc2ccccc2)N1 + hydrogen atom ([H]), 4.334
- C-C: [CH2]C1CCCC(Br)N1 + phenyl radical ([c]1ccccc1), 4.450
- C-H: BrC1CCCC(Cc2c[c]ccc2)N1 + hydrogen atom ([H]), 4.791
- C-H: BrC1CCCC(Cc2cc[c]cc2)N1 + hydrogen atom ([H]), 4.808
- C-H: BrC1CCCC(Cc2[c]cccc2)N1 + hydrogen atom ([H]), 4.859

## C#CC1CCCC(Br)N1

- C-Br: C#CC1CCC[CH]N1 + bromine atom ([Br]), 3.046
- C-H: C#C[C]1CCCC(Br)N1 + hydrogen atom ([H]), 3.577
- C-H: C#CC1CCC[C](Br)N1 + hydrogen atom ([H]), 4.205
- C-H: C#CC1C[CH]CC(Br)N1 + hydrogen atom ([H]), 4.331
- N-H: C#CC1CCCC(Br)[N]1 + hydrogen atom ([H]), 4.388
- C-H: C#CC1[CH]CCC(Br)N1 + hydrogen atom ([H]), 4.398
- C-C: [C]#C + BrC1CCC[CH]N1, 5.104
- C-H: [C]#CC1CCCC(Br)N1 + hydrogen atom ([H]), 5.790